Computed electron affinities of radicals (isolated molecules, 298.15 K, ±3 kJ/mol)

radical	anion	electron affinity (kJ/mol)
[CH2]C(=O)Oc1c[nH]c2cc(CN)ccc12	[CH2-]C(=O)Oc1c[nH]c2cc(CN)ccc12	203
CC(=O)OC1=C[N]c2cc(CN)ccc21	CC(=O)Oc1c[n-]c2cc(CN)ccc12	255
CC(=O)Oc1c[nH]c2cc(C[NH])ccc12	CC(=O)Oc1c[nH]c2cc(C[NH-])ccc12	106
[CH2]C(=O)Oc1c[nH]c2cc(Cl)ccc12	[CH2-]C(=O)Oc1c[nH]c2cc(Cl)ccc12	212
CC(=O)OC1=C[N]c2cc(Cl)ccc21	CC(=O)Oc1c[n-]c2cc(Cl)ccc12	269
[CH2]C(=O)Oc1c[nH]c2cc(N(C)C)ccc12	[CH2-]C(=O)Oc1c[nH]c2cc(N(C)C)ccc12	195
CC(=O)OC1=C[N]c2cc(N(C)C)ccc21	CC(=O)Oc1c[n-]c2cc(N(C)C)ccc12	224